Bond dissociation enthalpies (calculated, isolated molecules, 298.15 K, ±3 kJ/mol):

C#CCNC(=O)c1cccc(S(C)(=O)=O)c1

bond: radicals formed | bond dissociation enthalpy (kJ/mol)
C-C: [C]#C + [CH2]NC(=O)c1cccc(S(C)(=O)=O)c1 | 484
C-N: C#C[CH2] + CS(=O)(=O)c1cccc(C([NH])=O)c1 | 343
C-N: C#CC[NH] + CS(=O)(=O)c1cccc([C]=O)c1 | 409
C-C: C#CCN[C]=O + CS(=O)(=O)c1c[c]ccc1 | 427
C-S: C#CCNC(=O)c1c[c]ccc1 + C[S](=O)=O | 347
C-S: C#CCNC(=O)c1cccc([S](=O)=O)c1 + methyl radical, [CH3] | 302
C-H: [C]#CCNC(=O)c1cccc(S(C)(=O)=O)c1 + hydrogen atom, [H] | 560
C-H: C#C[CH]NC(=O)c1cccc(S(C)(=O)=O)c1 + hydrogen atom, [H] | 344
N-H: C#CC[N]C(=O)c1cccc(S(C)(=O)=O)c1 + hydrogen atom, [H] | 451
C-H: C#CCNC(=O)c1[c]ccc(S(C)(=O)=O)c1 + hydrogen atom, [H] | 470
C-H: C#CCNC(=O)c1c[c]cc(S(C)(=O)=O)c1 + hydrogen atom, [H] | 474
C-H: C#CCNC(=O)c1cc[c]c(S(C)(=O)=O)c1 + hydrogen atom, [H] | 480
C-H: C#CCNC(=O)c1cccc(S([CH2])(=O)=O)c1 + hydrogen atom, [H] | 437
C-H: C#CCNC(=O)c1[c]c(S(C)(=O)=O)ccc1 + hydrogen atom, [H] | 472

C#CCNC(=O)c1cccc(SC)c1

C-C: [C]#C + [CH2]NC(=O)c1cccc(SC)c1 | 485
C-N: C#C[CH2] + CSc1cccc(C([NH])=O)c1 | 340
C-N: C#CC[NH] + CSc1cccc([C]=O)c1 | 403
C-C: C#CCN[C]=O + CSc1c[c]ccc1 | 426
C-S: C#CCNC(=O)c1c[c]ccc1 + C[S] | 364
C-S: C#CCNC(=O)c1cccc([S])c1 + methyl radical, [CH3] | 285
C-H: [C]#CCNC(=O)c1cccc(SC)c1 + hydrogen atom, [H] | 559
C-H: C#C[CH]NC(=O)c1cccc(SC)c1 + hydrogen atom, [H] | 343
N-H: C#CC[N]C(=O)c1cccc(SC)c1 + hydrogen atom, [H] | 449
C-H: C#CCNC(=O)c1[c]ccc(SC)c1 + hydrogen atom, [H] | 467
C-H: C#CCNC(=O)c1c[c]cc(SC)c1 + hydrogen atom, [H] | 472
C-H: C#CCNC(=O)c1cc[c]c(SC)c1 + hydrogen atom, [H] | 473
C-H: C#CCNC(=O)c1cccc(S[CH2])c1 + hydrogen atom, [H] | 395
C-H: C#CCNC(=O)c1[c]c(SC)ccc1 + hydrogen atom, [H] | 465

C#Cc1cccc(C(=O)NC)c1

C-C: [C]#C + CNC(=O)c1c[c]ccc1 | 585
C-C: C#Cc1c[c]ccc1 + CN[C]=O | 423
C-N: C#Cc1cccc([C]=O)c1 + C[NH] | 404
C-N: C#Cc1cccc(C([NH])=O)c1 + methyl radical, [CH3] | 391
C-H: [C]#Cc1cccc(C(=O)NC)c1 + hydrogen atom, [H] | 548
C-H: C#Cc1[c]ccc(C(=O)NC)c1 + hydrogen atom, [H] | 478
C-H: C#Cc1c[c]cc(C(=O)NC)c1 + hydrogen atom, [H] | 473
C-H: C#Cc1cc[c]c(C(=O)NC)c1 + hydrogen atom, [H] | 466
N-H: C#Cc1cccc(C(=O)[N]C)c1 + hydrogen atom, [H] | 443
C-H: C#Cc1cccc(C(=O)N[CH2])c1 + hydrogen atom, [H] | 391
C-H: C#Cc1[c]c(C(=O)NC)ccc1 + hydrogen atom, [H] | 468

C#Cc1cccc(C(=O)NCC(=O)OC)c1

C-C: [C]#C + COC(=O)CNC(=O)c1c[c]ccc1 | 584
C-C: C#Cc1c[c]ccc1 + COC(=O)CN[C]=O | 427
C-N: C#Cc1cccc([C]=O)c1 + COC(=O)C[NH] | 407
C-N: C#Cc1cccc(C([NH])=O)c1 + [CH2]C(=O)OC | 382
C-C: C#Cc1cccc(C(=O)N[CH2])c1 + CO[C]=O | 365
C-O: C#Cc1cccc(C(=O)NC[C]=O)c1 + methoxy radical, C[O] | 427
C-O: C#Cc1cccc(C(=O)NCC([O])=O)c1 + methyl radical, [CH3] | 377
C-H: [C]#Cc1cccc(C(=O)NCC(=O)OC)c1 + hydrogen atom, [H] | 548
C-H: C#Cc1[c]ccc(C(=O)NCC(=O)OC)c1 + hydrogen atom, [H] | 478
C-H: C#Cc1c[c]cc(C(=O)NCC(=O)OC)c1 + hydrogen atom, [H] | 473
C-H: C#Cc1cc[c]c(C(=O)NCC(=O)OC)c1 + hydrogen atom, [H] | 467
N-H: C#Cc1cccc(C(=O)[N]CC(=O)OC)c1 + hydrogen atom, [H] | 455
C-H: C#Cc1cccc(C(=O)N[CH]C(=O)OC)c1 + hydrogen atom, [H] | 352
C-H: C#Cc1cccc(C(=O)NCC(=O)O[CH2])c1 + hydrogen atom, [H] | 418
C-H: C#Cc1[c]c(C(=O)NCC(=O)OC)ccc1 + hydrogen atom, [H] | 471

C#Cc1cccc(C(=O)NCC(C)(C)C)c1

C-C: [C]#C + CC(C)(C)CNC(=O)c1c[c]ccc1 | 584
C-C: C#Cc1c[c]ccc1 + CC(C)(C)CN[C]=O | 423
C-N: C#Cc1cccc([C]=O)c1 + CC(C)(C)C[NH] | 405
C-N: C#Cc1cccc(C([NH])=O)c1 + [CH2]C(C)(C)C | 403
C-C: C#Cc1cccc(C(=O)N[CH2])c1 + tert-butyl radical, C[C](C)C | 340
C-C: C#Cc1cccc(C(=O)NC[C](C)C)c1 + methyl radical, [CH3] | 369
C-H: [C]#Cc1cccc(C(=O)NCC(C)(C)C)c1 + hydrogen atom, [H] | 548
C-H: C#Cc1[c]ccc(C(=O)NCC(C)(C)C)c1 + hydrogen atom, [H] | 478
C-H: C#Cc1c[c]cc(C(=O)NCC(C)(C)C)c1 + hydrogen atom, [H] | 473
C-H: C#Cc1cc[c]c(C(=O)NCC(C)(C)C)c1 + hydrogen atom, [H] | 465
N-H: C#Cc1cccc(C(=O)[N]CC(C)(C)C)c1 + hydrogen atom, [H] | 443
C-H: C#Cc1cccc(C(=O)N[CH]C(C)(C)C)c1 + hydrogen atom, [H] | 393
C-H: C#Cc1cccc(C(=O)NCC([CH2])(C)C)c1 + hydrogen atom, [H] | 427
C-H: C#Cc1[c]c(C(=O)NCC(C)(C)C)ccc1 + hydrogen atom, [H] | 468

C#Cc1cccc(C(=O)NCC(F)(F)F)c1

C-C: [C]#C + O=C(NCC(F)(F)F)c1c[c]ccc1 | 584
C-C: C#Cc1c[c]ccc1 + O=[C]NCC(F)(F)F | 428
C-N: C#Cc1cccc([C]=O)c1 + [NH]CC(F)(F)F | 406
C-N: C#Cc1cccc(C([NH])=O)c1 + [CH2]C(F)(F)F | 400
C-C: C#Cc1cccc(C(=O)N[CH2])c1 + F[C](F)F | 386
C-F: C#Cc1cccc(C(=O)NC[C](F)F)c1 + fluorine atom, [F] | 535
C-H: [C]#Cc1cccc(C(=O)NCC(F)(F)F)c1 + hydrogen atom, [H] | 551
C-H: C#Cc1[c]ccc(C(=O)NCC(F)(F)F)c1 + hydrogen atom, [H] | 478
C-H: C#Cc1c[c]cc(C(=O)NCC(F)(F)F)c1 + hydrogen atom, [H] | 474
C-H: C#Cc1cc[c]c(C(=O)NCC(F)(F)F)c1 + hydrogen atom, [H] | 466
N-H: C#Cc1cccc(C(=O)[N]CC(F)(F)F)c1 + hydrogen atom, [H] | 450
C-H: C#Cc1cccc(C(=O)N[CH]C(F)(F)F)c1 + hydrogen atom, [H] | 395
C-H: C#Cc1[c]c(C(=O)NCC(F)(F)F)ccc1 + hydrogen atom, [H] | 469

C#Cc1cccc(C(=O)NCC(N)=O)c1

C-C: [C]#C + NC(=O)CNC(=O)c1c[c]ccc1 | 584
C-C: C#Cc1c[c]ccc1 + NC(=O)CN[C]=O | 428
C-N: C#Cc1cccc([C]=O)c1 + [NH]CC(N)=O | 402
C-N: C#Cc1cccc(C([NH])=O)c1 + [CH2]C(N)=O | 389
C-C: C#Cc1cccc(C(=O)N[CH2])c1 + N[C]=O | 343
C-N: C#Cc1cccc(C(=O)NC[C]=O)c1 + amino radical, [NH2] | 425
C-H: [C]#Cc1cccc(C(=O)NCC(N)=O)c1 + hydrogen atom, [H] | 551
C-H: C#Cc1[c]ccc(C(=O)NCC(N)=O)c1 + hydrogen atom, [H] | 478
C-H: C#Cc1c[c]cc(C(=O)NCC(N)=O)c1 + hydrogen atom, [H] | 474
C-H: C#Cc1cc[c]c(C(=O)NCC(N)=O)c1 + hydrogen atom, [H] | 466
N-H: C#Cc1cccc(C(=O)[N]CC(N)=O)c1 + hydrogen atom, [H] | 449
C-H: C#Cc1cccc(C(=O)N[CH]C(N)=O)c1 + hydrogen atom, [H] | 354
N-H: C#Cc1cccc(C(=O)NCC([NH])=O)c1 + hydrogen atom, [H] | 475
C-H: C#Cc1[c]c(C(=O)NCC(N)=O)ccc1 + hydrogen atom, [H] | 469

C#Cc1cccc(C(=O)NCC2CC2)c1

C-C: [C]#C + O=C(NCC1CC1)c1c[c]ccc1 | 585
C-C: C#Cc1c[c]ccc1 + O=[C]NCC1CC1 | 423
C-N: C#Cc1cccc([C]=O)c1 + [NH]CC1CC1 | 405
C-N: C#Cc1cccc(C([NH])=O)c1 + [CH2]C1CC1 | 387
C-C: C#Cc1cccc(C(=O)N[CH2])c1 + [CH]1CC1 | 386
C-H: [C]#Cc1cccc(C(=O)NCC2CC2)c1 + hydrogen atom, [H] | 548
C-H: C#Cc1[c]ccc(C(=O)NCC2CC2)c1 + hydrogen atom, [H] | 478
C-H: C#Cc1c[c]cc(C(=O)NCC2CC2)c1 + hydrogen atom, [H] | 473
C-H: C#Cc1cc[c]c(C(=O)NCC2CC2)c1 + hydrogen atom, [H] | 465
N-H: C#Cc1cccc(C(=O)[N]CC2CC2)c1 + hydrogen atom, [H] | 444
C-H: C#Cc1cccc(C(=O)N[CH]C2CC2)c1 + hydrogen atom, [H] | 384
C-H: C#Cc1cccc(C(=O)NC[C]2CC2)c1 + hydrogen atom, [H] | 446
C-H: C#Cc1cccc(C(=O)NCC2[CH]C2)c1 + hydrogen atom, [H] | 455
C-H: C#Cc1[c]c(C(=O)NCC2CC2)ccc1 + hydrogen atom, [H] | 468